Computed enthalpies of isomers of C11H9Cl (gas phase, 298.15 K, from a machine-learned potential, ±0.2 kcal/mol)

| isomer | enthalpy above the lowest of these (kcal/mol) |
| --- | --- |
| C#Cc1cccc(/C=C/CCl)c1 | 0.0 |
| C#Cc1cccc(/C=C\CCl)c1 | 1.4 |